# Heats of reaction (computed, isolated molecules, 298.15 K, from a machine-learned potential, ±4 kJ/mol)

reaction	type	ΔH (kJ/mol)
CCCC(=O)c1cccc(C(=O)O)c1 + chlorine, ClCl = CC(Cl)CC(=O)c1cccc(C(=O)O)c1 + hydrogen chloride, Cl	chlorination of a saturated carbon	-129
CCCC(=O)c1cccc(C(F)(F)F)c1 + hydroxylamine, NO = CCCC(=NO)c1cccc(C(F)(F)F)c1 + water, O	oxime formation	-44
CCCC(=O)c1cccc(C(N)=O)c1 + nitric acid, O[N+](=O)[O-] = CCCC(=O)c1ccc([N+](=O)[O-])c(C(N)=O)c1 + water, O	nitration of the aromatic ring with nitric acid	-97